## Enthalpies of isomers, computed (isolated molecules, 298.15 K)

### C5H9NOS (±0.4 kcal/mol)

| isomer | relative enthalpy (kcal/mol) |
| --- | --- |
| C[S@@](=O)C#CCCN | 75.6 |
| C=C/C(CSC)=N/O | 59.9 |
| C/N=C(\CS)[C@@H]1CO1 | 55.0 |
| OCC/C=C/C=N/S | 43.7 |
| CSCC(=C=O)CN | 36.3 |
| C/N=C(/CC=O)SC | 30.5 |
| C=C[C@@H](S)OC(C)=N | 29.7 |
| CSCOCCC#N | 29.1 |
| CSC[C@@H](C#N)CO | 22.4 |
| N#CC[C@@H](CO)CS | 19.0 |
| C=CCNC(=O)CS | 17.4 |
| CS[C@@H]1CCC(=O)N1 | 0.0 |

### C8H17NO2Si (±0.2 kcal/mol)

| isomer | relative enthalpy (kcal/mol) |
| --- | --- |
| C[Si](C)(C)[C@@H]1CO[C@@H](/C=N/O)C1 | 0.5 |
| C[Si](C)(C)[C@@H]1CO[C@@H](/C=N\O)C1 | 0.3 |
| C[Si](C)(C)[C@@H]1CO[C@H](/C=N\O)C1 | 0.2 |
| C[Si](C)(C)[C@@H]1CO[C@H](/C=N/O)C1 | 0.0 |

### C7H11Br (±0.18 kcal/mol)

| isomer | relative enthalpy (kcal/mol) |
| --- | --- |
| C[C@@H]1CCC=C[C@H]1Br | 0.2 |
| C[C@@H]1CCC=C[C@@H]1Br | 0.0 |